Bond dissociation enthalpies of CC(=O)COC(=O)COC(C)=O, computed (gas phase, 298.15 K, machine-learned potential, ±2 kJ/mol):

{"bond": "C-O", "radicals_formed": "CC(=O)COC(=O)C[O] + acetyl radical (C[C]=O)", "bond_dissociation_enthalpy_kj_per_mol": 427.8}
{"bond": "C-O", "radicals_formed": "CC(=O)C[O] + CC(=O)OC[C]=O", "bond_dissociation_enthalpy_kj_per_mol": 417.9}
{"bond": "C-H", "radicals_formed": "[CH2]C(=O)OCC(=O)OCC(C)=O + hydrogen atom ([H])", "bond_dissociation_enthalpy_kj_per_mol": 414.4}
{"bond": "C-H", "radicals_formed": "[CH2]C(=O)COC(=O)COC(C)=O + hydrogen atom ([H])", "bond_dissociation_enthalpy_kj_per_mol": 406.2}
{"bond": "C-C", "radicals_formed": "CC(=O)COC(=O)CO[C]=O + methyl radical ([CH3])", "bond_dissociation_enthalpy_kj_per_mol": 404.3}
{"bond": "C-H", "radicals_formed": "CC(=O)COC(=O)[CH]OC(C)=O + hydrogen atom ([H])", "bond_dissociation_enthalpy_kj_per_mol": 392.2}
{"bond": "C-C", "radicals_formed": "CC(=O)CO[C]=O + [CH2]OC(C)=O", "bond_dissociation_enthalpy_kj_per_mol": 389.0}
{"bond": "C-H", "radicals_formed": "CC(=O)[CH]OC(=O)COC(C)=O + hydrogen atom ([H])", "bond_dissociation_enthalpy_kj_per_mol": 381.0}
{"bond": "C-C", "radicals_formed": "methyl radical ([CH3]) + CC(=O)OCC(=O)OC[C]=O", "bond_dissociation_enthalpy_kj_per_mol": 360.6}
{"bond": "C-O", "radicals_formed": "[CH2]C(C)=O + CC(=O)OCC([O])=O", "bond_dissociation_enthalpy_kj_per_mol": 354.0}
{"bond": "C-O", "radicals_formed": "[CH2]C(=O)OCC(C)=O + CC([O])=O", "bond_dissociation_enthalpy_kj_per_mol": 349.3}
{"bond": "C-C", "radicals_formed": "acetyl radical (C[C]=O) + [CH2]OC(=O)COC(C)=O", "bond_dissociation_enthalpy_kj_per_mol": 345.7}